Computed geometry (gas phase, Å, at the energy minimum):

COC(=O)C/C(Cl)=N\O, C4H6ClNO3:

Rotational constants (GHz): 2.104, 0.845, 0.681

15
COC(=O)C/C(Cl)=N\O C4H6ClNO3
H 0.487 -1.698 -0.622
H 1.836 2.328 0.797
C -1.542 -1.288 -0.131
N -2.666 -0.952 -0.623
H 2.281 1.071 1.963
O -0.213 0.767 1.227
H 3.353 1.411 0.575
Cl -1.600 -2.384 1.193
C 0.394 0.186 0.369
C 2.327 1.366 0.918
H -0.253 -0.402 -1.563
H -3.408 0.114 -1.943
O 1.691 0.378 0.097
O -2.499 -0.051 -1.683
C -0.188 -0.846 -0.571

CC(C)(C)c1ccc2cc(C#N)oc2c1, C13H13NO:

Rotational constants (GHz): 1.744, 0.300, 0.271

28
CC(C)(C)c1ccc2cc(C#N)oc2c1 C13H13NO
C -1.783 -0.611 -0.552
H -2.728 1.061 0.476
C -0.348 -0.296 -0.143
H -3.398 -1.877 0.130
H -0.624 1.827 0.210
H 4.521 0.311 1.154
H -1.213 -2.099 -2.045
O 1.939 2.352 0.934
H -2.815 -1.401 -2.281
H -2.319 1.393 -1.215
C 0.053 0.987 0.207
N 4.756 4.026 1.944
C 1.923 -1.150 0.237
H -1.802 -2.578 0.399
H -1.371 -0.461 -2.680
C 0.603 -1.344 -0.120
C 4.071 3.155 1.607
C 3.554 0.760 1.009
C 1.382 1.164 0.564
H 2.620 -1.976 0.243
H -2.372 -1.268 1.434
C 2.329 0.143 0.591
C -2.370 -1.648 0.413
C 3.254 2.070 1.196
H -3.684 0.351 -0.822
C -1.792 -1.179 -1.976
H 0.286 -2.341 -0.391
C -2.673 0.628 -0.523

COC(=O)n1nccc1N, C5H7N3O2:

Rotational constants (GHz): 2.706, 1.090, 0.782

17
COC(=O)n1nccc1N C5H7N3O2
H -1.193 -2.696 -2.106
N 0.265 -1.605 0.662
C -0.763 -2.116 -1.310
C 0.271 0.802 0.424
O 0.891 0.756 1.589
H 0.291 2.628 2.264
H -0.107 -3.591 0.245
C -0.627 -0.752 -1.267
N -0.924 0.214 -2.191
H 1.876 2.580 1.469
H -1.650 -0.038 -2.838
O -0.034 1.813 -0.167
C 1.200 2.047 2.132
H 1.672 1.846 3.085
N -0.005 -0.466 -0.067
H -0.968 1.152 -1.827
C -0.195 -2.574 -0.098

Cc1ccc(CCc2csc([C@@H](C)CCN)n2)cn1, C15H21N3S:

Rotational constants (GHz): 0.474, 0.258, 0.208

40
Cc1ccc(CCc2csc([C@@H](C)CCN)n2)cn1 C15H21N3S
H 1.304 0.741 0.981
C 0.827 1.293 -1.579
N -0.447 1.027 -1.645
H 3.458 0.999 1.776
H -2.841 0.334 -0.500
C -0.668 -0.252 -2.104
H 3.398 2.619 1.750
C 0.865 3.750 -1.938
C -1.272 -3.529 1.245
C -1.124 -0.838 1.102
C -2.763 -0.708 -0.808
C -0.418 -2.793 2.064
H 0.534 -1.975 -2.746
C -2.064 -2.868 0.317
C 1.606 1.736 1.311
C 1.386 2.596 -1.086
H 0.249 -4.514 3.167
N 3.069 1.787 1.277
C -1.998 -1.482 0.227
H 2.473 2.544 -1.160
H 0.393 -2.972 4.030
C -2.072 -0.761 -2.181
H 1.522 -3.364 2.744
H -2.061 -1.787 -2.552
C 0.484 -3.457 3.061
S 1.847 -0.007 -2.075
H -3.775 -1.104 -0.903
H 1.191 1.868 2.316
C 0.461 -0.961 -2.391
H -2.728 -3.426 -0.332
H -1.044 0.243 1.069
H -2.643 -0.158 -2.889
H -1.310 -4.606 1.336
H -0.070 2.791 0.478
H 1.366 3.780 0.702
H 1.283 4.694 -1.589
H 1.137 3.620 -2.985
N -0.351 -1.457 1.994
C 1.019 2.791 0.388
H -0.221 3.804 -1.873

Cc1ccncc1Br, C6H6BrN:

Rotational constants (GHz): 2.793, 1.005, 0.743

14
Cc1ccncc1Br C6H6BrN
N 1.649 1.304 1.007
C -0.353 -0.238 -0.263
H -1.063 -2.062 -1.128
C 0.155 0.928 -0.832
H 1.533 2.561 -0.614
C 0.194 -0.592 0.968
H 1.588 -0.097 2.522
H -0.220 1.267 -1.788
C 1.175 0.191 1.564
H -1.699 -0.592 -1.884
C -1.414 -1.048 -0.939
C 1.137 1.655 -0.174
H -2.297 -1.128 -0.305
Br -0.385 -2.149 1.866

C#C[C@@H]1CCC[C@@H](C(C)(C)C)N1, C11H19N:

Rotational constants (GHz): 1.439, 0.671, 0.583

31
C#C[C@@H]1CCC[C@@H](C(C)(C)C)N1 C11H19N
H -0.518 1.588 2.365
H -1.171 1.625 -1.900
H -2.555 0.470 1.448
C 0.567 -2.236 0.856
H 2.947 -0.625 -1.035
H -2.858 0.439 -0.293
H 0.464 -2.497 -3.871
C 1.364 -1.572 -2.006
H -1.191 -1.176 1.509
H 0.024 -2.773 0.074
C -0.361 2.108 1.420
H 0.331 -0.452 2.030
H -2.980 1.954 0.606
H 0.709 2.263 1.289
C -0.194 -0.000 -0.000
C -0.874 2.192 -1.015
H -0.847 3.082 1.495
H 2.546 -1.454 1.172
H -0.729 -0.512 -0.818
H 0.608 -2.891 1.727
C 0.881 -2.062 -2.997
C -0.173 -0.946 1.197
C -2.420 1.022 0.519
H 1.207 0.913 -1.164
H -1.549 3.044 -0.920
H 2.496 -2.828 0.061
C -0.946 1.326 0.246
N 1.196 0.264 -0.388
H 0.125 2.597 -1.180
C 1.929 -0.937 -0.797
C 1.974 -1.923 0.370